**Isomers, computed (gas phase, 298.15 K, ±1.7 kJ/mol)**

**C4H7FN2O2**

| isomer | relative enthalpy (kJ/mol) |
| --- | --- |
| O=[N+]([O-])[C@@H]1CCN(F)C1 | 450.3 |
| N[C@@H](F)C(=O)NCC=O | 0.6 |
| N[C@@H](C=O)C(=O)NCF | 0.0 |

**C10H11N**

| isomer | relative enthalpy (kJ/mol) |
| --- | --- |
| C=Cc1ncccc1C(=C)C | 0.0 |
| C#Cc1cccnc1C(C)C | 48.7 |
| C#Cc1ccc(C(C)C)nc1 | 48.0 |
| CC=C=Cc1ccc(N)cc1 | 23.2 |

**C13H14O4**

| isomer | relative enthalpy (kJ/mol) |
| --- | --- |
| C=C[C@@H](O/C=C\Oc1ccccc1)C(=O)OC | 0.0 |
| C=C[C@@H](O/C=C/Oc1ccccc1)C(=O)OC | 11.4 |